# Electron affinities of radicals, calculated (isolated molecules, 298.15 K, ±2 kJ/mol)

{"radical": "[NH]c1cccc2ccc(C(N)=O)cc12", "anion": "[NH-]c1cccc2ccc(C(N)=O)cc12", "electron_affinity_kj_per_mol": 207.6}
{"radical": "NC(=O)c1cccc2ccc(C[O])cc12", "anion": "NC(=O)c1cccc2ccc(C[O-])cc12", "electron_affinity_kj_per_mol": 242.2}
{"radical": "NC(=O)c1ccc2cccc([O])c2c1", "anion": "NC(=O)c1ccc2cccc([O-])c2c1", "electron_affinity_kj_per_mol": 255.2}
{"radical": "NC(=O)c1ccc2cccc([S])c2c1", "anion": "NC(=O)c1ccc2cccc([S-])c2c1", "electron_affinity_kj_per_mol": 268.9}
{"radical": "[NH]C(=O)c1cccc2ccc(C3CC3)cc12", "anion": "[NH-]C(=O)c1cccc2ccc(C3CC3)cc12", "electron_affinity_kj_per_mol": 299.4}
{"radical": "[NH]C(=O)c1ccc2cccc(N)c2c1", "anion": "[NH-]C(=O)c1ccc2cccc(N)c2c1", "electron_affinity_kj_per_mol": 303.0}
{"radical": "[NH]C(=O)c1ccc2cccc(F)c2c1", "anion": "[NH-]C(=O)c1ccc2cccc(F)c2c1", "electron_affinity_kj_per_mol": 309.3}
{"radical": "[NH]C(=O)c1cccc2ccc(CO)cc12", "anion": "[NH-]C(=O)c1cccc2ccc(CO)cc12", "electron_affinity_kj_per_mol": 309.5}
{"radical": "[NH]C(=O)c1cccc2ccc(F)cc12", "anion": "[NH-]C(=O)c1cccc2ccc(F)cc12", "electron_affinity_kj_per_mol": 310.0}
{"radical": "[NH]C(=O)c1ccc2cccc(S)c2c1", "anion": "[NH-]C(=O)c1ccc2cccc(S)c2c1", "electron_affinity_kj_per_mol": 313.0}
{"radical": "[NH]C(=O)c1ccc2cccc(O)c2c1", "anion": "[NH-]C(=O)c1ccc2cccc(O)c2c1", "electron_affinity_kj_per_mol": 314.3}
{"radical": "[NH]C(=O)c1cccc2ccc(C(=O)O)cc12", "anion": "[NH-]C(=O)c1cccc2ccc(C(=O)O)cc12", "electron_affinity_kj_per_mol": 325.8}
{"radical": "NC(=O)c1cccc2ccc(C([O])=O)cc12", "anion": "NC(=O)c1cccc2ccc(C(=O)[O-])cc12", "electron_affinity_kj_per_mol": 374.3}